Dissociation curves (calculated, isolated molecules, molecules kept rigid in the shapes that they have in contact, zero with the same shapes far apart, ±0.1 kcal/mol)

NCC[SiH2]O and CC(C)=O (acetone), H···O:

distance (Å),interaction energy (kcal/mol)
1.44,-2.5
1.64,-7.2
1.84,-8.2
2.04,-7.7
2.24,-6.6
2.54,-5.0
2.84,-3.7
3.34,-2.2
3.84,-1.4
4.84,-0.6
5.84,-0.3
7.84,-0.1

[OH3+] (hydronium) and [SiH4], H···Si:

distance (Å),interaction energy (kcal/mol)
2.13,-7.6
2.33,-14.2
2.53,-15.7
2.73,-14.8
2.93,-13.0
3.23,-9.9
3.53,-7.4
4.03,-4.6
4.53,-3.0
5.53,-1.5
6.53,-0.9
8.53,-0.5

S[C@@H]1CO1 and CNC(C)=O (N-methylacetamide), S···O:

distance (Å),interaction energy (kcal/mol)
3.03,-4.7
3.23,-7.4
3.43,-8.0
3.63,-7.6
3.83,-6.9
4.13,-5.5
4.43,-4.3
4.93,-2.8
5.43,-1.9
6.43,-1.0
7.43,-0.5
9.43,-0.2

[NH4+] (ammonium) and C1CO1 (ethylene oxide), H···O:

distance (Å),interaction energy (kcal/mol)
1.18,-10.5
1.38,-22.0
1.58,-24.4
1.78,-23.2
1.98,-20.7
2.28,-16.8
2.58,-13.5
3.08,-9.7
3.58,-7.3
4.58,-4.5
5.58,-3.1
7.58,-1.7

NN (hydrazine) and OCCO (ethylene glycol), N···H:

distance (Å),interaction energy (kcal/mol)
1.46,-3.1
1.66,-8.7
1.86,-9.9
2.06,-9.3
2.26,-7.9
2.56,-5.8
2.86,-4.0
3.36,-2.1
3.86,-1.1
4.86,-0.3
5.86,0.0
7.86,0.0

FF (fluorine) and N#N (nitrogen), F···N:

distance (Å),interaction energy (kcal/mol)
2.52,0.1
2.72,-0.4
2.92,-0.5
3.12,-0.5
3.32,-0.4
3.62,-0.3
3.92,-0.2
4.42,-0.1
4.92,0.0
5.92,0.0
6.92,0.0
8.92,0.0